A distorted molecule, calculated positions (bohr) and forces (hartree/bohr, ±0.00018). Atoms in the order of the SMILES, hydrogens last

# O=C(O)[C@@H](Cc1ccccc1)NF

Energy above the relaxed shape: 0.0648 hartree

23
positions, forces
O -2.588 0.570 -4.678 0.0002 -0.0418 0.0470
C -2.599 -0.872 -2.762 -0.0213 0.1203 -0.0575
O -1.765 -3.096 -2.787 0.0324 -0.0686 -0.0323
C -3.567 0.219 -0.271 -0.0013 0.0196 -0.0349
C -1.677 2.140 0.799 0.0176 -0.0756 -0.0034
C 0.906 0.874 1.024 -0.1056 -0.0159 0.1287
C 1.396 -0.559 3.276 0.0191 -0.0129 -0.0278
C 3.694 -1.785 3.478 0.0039 0.0287 -0.0241
C 5.601 -1.286 1.654 0.0431 -0.0435 0.0270
C 5.168 0.200 -0.379 -0.0022 -0.0128 0.0128
C 2.725 1.147 -0.470 0.0943 0.0805 -0.1806
N -5.973 1.527 -0.591 0.0031 -0.0065 0.0082
F -7.669 -0.271 -1.666 -0.0017 -0.0071 0.0029
H -1.138 -3.447 -4.578 -0.0136 0.0083 0.0381
H -3.953 -1.304 0.843 -0.0047 -0.0386 0.0430
H -1.563 3.564 -0.478 0.0022 0.0498 -0.0346
H -2.320 2.673 2.574 -0.0110 0.0160 0.0305
H 0.011 -0.932 4.647 -0.0197 0.0007 0.0152
H 4.168 -2.965 5.000 0.0011 -0.0130 0.0195
H 7.509 -2.281 1.920 -0.0307 0.0173 -0.0044
H 6.573 0.485 -1.828 -0.0029 0.0046 0.0000
H 2.516 2.438 -2.323 -0.0067 -0.0272 0.0422
H -5.765 2.615 -2.110 0.0046 0.0177 -0.0156